Geometry, computed (gas phase, Å, at the energy minimum):

30
C11H17OP
C -3.04 0.66 1.86
H 1.86 0.40 2.45
C 1.43 2.82 0.29
C 0.27 -0.49 -0.51
H 1.41 3.88 0.30
H -0.90 0.87 1.96
H -3.24 1.68 1.53
H 2.81 -0.81 -2.68
H -2.19 -1.20 -2.00
H 0.16 0.11 -2.62
C 2.67 -0.37 -0.54
H 3.59 0.16 -0.30
C -2.41 -1.00 -0.95
C -1.63 0.22 1.47
C 1.55 -0.35 1.70
H -3.79 0.01 1.42
C 1.43 1.62 0.25
C 0.74 -0.57 -1.99
H -2.24 -1.92 -0.37
H -3.46 -0.72 -0.87
C 1.46 0.15 0.26
H 0.17 -1.50 -0.10
P -1.35 0.38 -0.35
H 2.79 -1.43 -0.30
H -3.17 0.62 2.94
O 1.36 -1.50 2.00
H -1.44 -0.80 1.79
H 0.57 -1.58 -2.37
H 2.36 0.84 -2.29
C 2.23 -0.20 -1.99
SMILES: C#C[C@]1(C=O)CCC[C@@H]1[P@@](C)CC

44
C12H23F2N3O3S
C -1.30 2.95 0.31
H -1.24 0.25 1.62
C 0.18 3.08 0.65
C 3.15 -3.67 0.21
C 1.91 -1.52 0.38
S -3.48 0.34 0.26
H 1.88 -3.09 1.86
H -2.10 2.30 -1.51
H 3.40 -2.20 1.76
F -0.42 -0.31 -2.14
H 1.05 -1.94 -0.15
N 2.80 -1.00 -0.68
H 0.94 0.68 -0.44
H 2.33 -4.18 -0.31
F -2.42 0.33 -2.70
C -1.69 -0.25 -1.70
H 0.34 1.74 2.34
O 4.01 -3.07 -0.75
H 3.59 -0.53 -0.23
C 0.77 1.86 1.34
H 1.84 2.04 1.49
C -4.59 1.24 -0.78
H 0.73 3.28 -0.27
H 3.74 -4.41 0.73
O -3.52 0.97 1.55
H -4.36 2.30 -0.73
H 4.02 -1.69 -2.21
H -2.06 -1.25 -1.54
N 1.43 -0.48 1.25
H 0.31 3.94 1.30
O -3.80 -1.06 0.15
C -1.78 0.61 -0.44
H -1.89 2.71 1.20
H 2.47 -2.54 -2.01
C 3.31 -2.08 -1.49
H -0.84 -1.05 0.53
C 0.61 0.54 0.59
C 2.59 -2.63 1.17
C -0.84 0.04 0.63
H -1.66 3.91 -0.07
H -5.57 1.06 -0.34
N -1.52 1.97 -0.76
H -4.55 0.86 -1.79
H 2.22 -0.05 1.72
SMILES: CS(=O)(=O)[C@]1(C(F)F)C[C@H](N[C@@H]2CCOCN2)CCCN1

44
C12H23F2N3O3S
C -1.86 -0.94 -1.52
H -2.26 0.24 0.70
H 0.37 -3.12 2.43
H 2.76 -3.90 2.80
H -2.74 -1.23 -0.95
C -2.21 0.17 -2.50
C 1.14 -3.02 1.66
O 0.59 3.95 0.13
H 1.82 0.77 -0.67
N -0.37 -1.79 0.19
H -1.45 2.91 2.04
H 0.92 -0.89 1.54
F -2.20 3.99 0.54
O 3.53 -2.75 1.33
H -0.42 -2.60 -0.41
H -1.48 3.19 -1.43
H 1.07 -3.88 1.00
H 3.29 -0.70 1.34
C -2.58 1.51 -1.87
C -1.94 2.77 1.08
H -3.06 -0.16 -3.11
C 3.29 -1.54 0.63
C 0.91 -1.75 0.85
H 2.55 -2.16 3.05
H 2.57 2.39 -0.78
N 2.03 -1.52 -0.08
O 1.04 2.04 1.65
C 1.65 1.82 -0.87
C -1.10 1.92 0.08
H 0.11 -0.21 -1.12
C 2.52 -2.97 2.30
H 2.04 -2.26 -0.77
H -3.38 1.38 -1.13
C -1.21 0.45 0.48
H -2.96 2.17 -2.64
N -1.40 2.19 -1.30
S 0.62 2.53 0.37
H 4.11 -1.43 -0.07
H -1.38 0.35 -3.18
H -0.67 0.33 1.41
H 1.19 1.99 -1.84
H -1.55 -1.82 -2.10
F -3.14 2.18 1.29
C -0.74 -0.59 -0.55
SMILES: CS(=O)(=O)[C@]1(C(F)F)C[C@@H](N[C@H]2CCOCN2)CCCN1

18
C8H8N2
C 0.39 -1.75 -0.43
C -0.32 -0.67 -0.96
H 0.86 2.05 2.65
N -0.89 3.82 0.83
C -1.09 -0.81 -2.24
H -1.14 0.14 -2.77
H -0.63 -1.55 -2.89
H 1.63 -2.46 1.17
H 0.42 -2.69 -0.98
C 1.05 -0.43 1.47
H -0.88 1.37 -0.66
C -0.34 0.53 -0.25
C 0.35 0.67 0.96
H -2.11 -1.13 -2.04
H 1.59 -0.33 2.41
C 0.35 1.91 1.71
N -0.30 2.95 1.26
C 1.07 -1.62 0.77
SMILES: Cc1cccc(C=[N+]=[N-])c1

23
C10H9NO3
C -0.33 0.12 1.77
O -1.07 -0.50 -2.19
H 1.24 -1.41 -4.02
C 1.30 -1.78 0.57
C 0.74 -0.76 -0.17
O 1.09 -0.69 -1.51
H 0.02 -0.93 3.60
C -1.86 1.93 1.69
C -0.08 0.21 0.41
H -2.36 1.46 0.85
C -1.01 3.03 1.20
H 1.94 -2.51 0.08
H 1.44 0.33 -3.85
C 0.23 -0.90 2.54
C 0.71 -0.48 -3.81
H 1.49 -2.63 2.53
C 0.10 -0.55 -2.45
H -0.07 -0.33 -4.55
H -0.48 0.99 -0.21
N -0.35 3.90 0.80
C 1.05 -1.84 1.93
H -2.60 2.35 2.36
O -1.13 0.99 2.45
SMILES: CC(=O)Oc1cccc(OCC#N)c1